Calculated conformers (isolated molecules, atoms numbered as in the SMILES, hydrogens last, machine-learned potential, ±0.1 kcal/mol)

C#C[C@@H]1[C@@H](C(C)=O)[C@](CN)(OC)S[C@@H]1NNC=C:

conformer: shape | relative energy (kcal/mol)
- 1: C3-C4-C5-C6 -121°; C4-C8-C9-N10 -62°; C8-C9-N10-H27 172°; C4-C8-O11-C12 -178°; S13-C14-N15-N16 61° | 0.00
- 2: C3-C4-C5-C6 -145°; C4-C8-C9-N10 -73°; C8-C9-N10-H27 -138°; C4-C8-O11-C12 179°; S13-C14-N15-N16 -63° | 3.63
- 3: C3-C4-C5-C6 -152°; C4-C8-C9-N10 163°; C8-C9-N10-H27 169°; C4-C8-O11-C12 -178°; S13-C14-N15-N16 60° | 3.85
- 4: C3-C4-C5-C6 -153°; C4-C8-C9-N10 158°; C8-C9-N10-H27 -63°; C4-C8-O11-C12 -178°; S13-C14-N15-N16 -61° | 4.83
- 5: C3-C4-C5-C6 35°; C4-C8-C9-N10 -68°; C8-C9-N10-H27 72°; C4-C8-O11-C12 177°; S13-C14-N15-N16 175°; hydrogen bond N10-H···O7 2.29 Å | 6.19

C#C[C@@H]1[C@@H](NNC=C)S[C@@](CN)(OC)[C@H]1C(C)=O:

- 1: C3-C4-N5-N6 64°; C4-N5-N6-C7 -158°; N5-N6-C7-C8 -144°; S9-C10-C11-N12 168°; C10-C11-N12-H29 73°; hydrogen bond N12-H···O18 2.15 Å | 0.00
- 2: C3-C4-N5-N6 -179°; C4-N5-N6-C7 156°; N5-N6-C7-C8 -15°; S9-C10-C11-N12 173°; C10-C11-N12-H29 -49°; hydrogen bond N12-H···O18 2.22 Å | 0.22
- 3: C3-C4-N5-N6 -177°; C4-N5-N6-C7 154°; N5-N6-C7-C8 144°; S9-C10-C11-N12 45°; C10-C11-N12-H29 164° | 1.75
- 4: C3-C4-N5-N6 -180°; C4-N5-N6-C7 -107°; N5-N6-C7-C8 -142°; S9-C10-C11-N12 175°; C10-C11-N12-H29 76°; hydrogen bond N5-H···O18 2.01 Å | 3.25
- 5: C3-C4-N5-N6 -102°; C4-N5-N6-C7 -95°; N5-N6-C7-C8 -142°; S9-C10-C11-N12 -70°; C10-C11-N12-H29 -68° | 3.99

C#C[C@@H]1[C@@H](NNC=C)S[C@](CN)(OC)[C@H]1C(C)=O:

- 1: C3-C4-N5-N6 66°; C4-N5-N6-C7 -149°; N5-N6-C7-C8 -144°; S9-C10-C11-N12 62°; C10-C11-N12-H29 -50°; hydrogen bond N12-H···O18 2.28 Å | 0.00
- 2: C3-C4-N5-N6 66°; C4-N5-N6-C7 -156°; N5-N6-C7-C8 15°; S9-C10-C11-N12 -169°; C10-C11-N12-H29 -76° | 0.21
- 3: C3-C4-N5-N6 -177°; C4-N5-N6-C7 83°; N5-N6-C7-C8 15°; S9-C10-C11-N12 -46°; C10-C11-N12-H29 -172° | 1.59
- 4: C3-C4-N5-N6 62°; C4-N5-N6-C7 101°; N5-N6-C7-C8 138°; S9-C10-C11-N12 -179°; C10-C11-N12-H29 62° | 1.87
- 5: C3-C4-N5-N6 -67°; C4-N5-N6-C7 -83°; N5-N6-C7-C8 144°; S9-C10-C11-N12 179°; C10-C11-N12-H29 176°; hydrogen bond N5-H···O18 2.13 Å | 3.48